Calculated electron affinities of radicals (gas phase, 298.15 K, ±3 kJ/mol)

{"radical": "O=C(O)c1cccc(C(=O)[N]CF)c1", "anion": "O=C(O)c1cccc(C(=O)[N-]CF)c1", "electron_affinity_kj_per_mol": 339.0}
{"radical": "O=C(O)c1cccc(C(=O)[N]CC(F)(F)F)c1", "anion": "O=C(O)c1cccc(C(=O)[N-]CC(F)(F)F)c1", "electron_affinity_kj_per_mol": 349.9}
{"radical": "[O]C(=O)c1cccc(C(=O)NCC(F)(F)F)c1", "anion": "O=C([O-])c1cccc(C(=O)NCC(F)(F)F)c1", "electron_affinity_kj_per_mol": 387.6}
{"radical": "[O]C(=O)c1cccc(C(=O)NCF)c1", "anion": "O=C([O-])c1cccc(C(=O)NCF)c1", "electron_affinity_kj_per_mol": 388.2}